# Conformers, calculated (isolated molecules, atoms numbered as in the SMILES, hydrogens last, from a machine-learned potential, ±0.1 kcal/mol)

## CSc1cc(OC(C)=O)[nH]n1

conformer: shape | energy above the lowest (kcal/mol)
- 1: C1-S2-C3-C4 180°; C4-C5-O6-C7 180°; C5-O6-C7-C8 -180°; hydrogen bond N10-H···O9 2.08 Å | 0.00
- 2: C1-S2-C3-C4 180°; C4-C5-O6-C7 0°; C5-O6-C7-C8 180° | 1.56
- 3: C1-S2-C3-C4 77°; C4-C5-O6-C7 -5°; C5-O6-C7-C8 -179° | 3.53

## CSc1cc(S(C)(=O)=O)n[nH]1

- 1: C1-S2-C3-C4 83°; C4-C5-S6-C7 -126° | 0.00
- 2: C1-S2-C3-C4 79°; C4-C5-S6-C7 -132° | 0.01
- 3: C1-S2-C3-C4 -9°; C4-C5-S6-C7 -128° | 0.32
- 4: C1-S2-C3-C4 4°; C4-C5-S6-C7 139° | 0.32
- 5: C1-S2-C3-C4 0°; C4-C5-S6-C7 -180° | 0.76

## Cc1cc(S)n[nH]1

- 1: C3-C4-S5-H12 179° | 0.00
- 2: C3-C4-S5-H12 -2° | 0.79

## Clc1cc(C2CC2)n[nH]1

- 1: C3-C4-C5-C6 145° | 0.00
- 2: C3-C4-C5-C6 -35° | 0.22